Calculated geometry (isolated molecules, Å, at the energy minimum)

18
C5H7F3O2Si
C -0.003 -0.127 -0.173
H -1.796 -3.015 -0.115
F -0.484 3.784 0.575
C 0.103 1.633 1.335
H 0.374 0.237 -2.296
O -0.278 -0.867 0.741
C 0.383 3.114 1.332
F 1.609 3.389 0.889
C -0.053 -1.821 -1.920
C 0.130 -0.537 -1.581
H -0.899 1.458 1.719
F 0.283 3.579 2.581
O 0.220 1.191 -0.008
H 0.827 1.133 1.975
Si -0.482 -3.223 -0.743
H -0.564 -4.428 -1.597
H 0.574 -3.439 0.257
H 0.057 -2.061 -2.972
SMILES: O=C(/C=C\[SiH3])OCC(F)(F)F

18
C5H8F2O2Si
C 0.724 -1.459 0.719
C 0.151 -1.710 1.904
H -1.158 0.583 2.779
C 0.653 2.048 -1.855
O -0.852 0.200 0.071
H 1.610 -1.970 0.368
H 0.624 -2.471 2.515
H 0.239 2.347 -0.896
H -0.751 0.519 -2.335
Si -1.377 -0.860 2.594
H -2.571 -1.131 1.779
O 0.853 -0.306 -1.309
F 1.996 2.220 -1.818
C 0.327 0.628 -2.251
F 0.160 2.865 -2.821
C 0.143 -0.442 -0.175
H -1.583 -1.468 3.927
H 0.814 0.407 -3.196
SMILES: O=C(/C=C\[SiH3])OCC(F)F

28
C11H14O2Si
C -0.876 0.207 -0.760
H 2.475 3.484 -0.549
H -3.292 -2.963 -3.186
H 1.080 -0.667 -0.493
C 2.761 3.394 1.564
H 3.154 3.420 4.208
C -2.788 -2.717 -2.263
C 2.340 2.940 0.376
H -1.338 0.953 -1.408
H -0.960 0.552 0.270
H -3.182 -4.621 -1.352
H 3.304 1.241 3.254
H 1.140 2.320 3.564
C 0.597 0.083 -1.115
H 3.261 4.357 1.568
H -2.258 -0.740 -2.909
C -1.498 -2.067 0.108
O 1.279 1.341 -0.956
H -2.031 -4.038 0.761
H 0.725 -0.173 -2.164
C -2.726 -3.648 -1.233
C -1.555 -1.125 -0.919
H -0.997 -1.811 1.034
C 1.654 1.636 0.294
C -2.204 -1.464 -2.106
Si 2.555 2.507 3.208
O 1.459 0.918 1.251
C -2.079 -3.320 -0.045
SMILES: O=C(/C=C\[SiH3])OCCc1ccccc1